## Bond dissociation enthalpies, calculated (isolated molecules, 298.15 K, from a machine-learned potential, ±1.9 kJ/mol)

### O=Cc1cnn[nH]1

bond: radicals formed; bond dissociation enthalpy (kJ/mol)
C-C: formyl radical, [CH]=O + [c]1cnn[nH]1; 446
C-H: O=[C]c1cnn[nH]1 + hydrogen atom, [H]; 387
C-H: O=Cc1[c]nn[nH]1 + hydrogen atom, [H]; 501
N-H: O=CC1=CN=N[N]1 + hydrogen atom, [H]; 461

### O=Cc1cnnnc1

C-C: formyl radical, [CH]=O + [c]1cnnnc1; 390
C-H: O=[C]c1cnnnc1 + hydrogen atom, [H]; 384
C-H: O=Cc1[c]nnnc1 + hydrogen atom, [H]; 450

### O=Cc1cnnnc1S

C-C: formyl radical, [CH]=O + Sc1[c]cnnn1; 396
C-S: O=Cc1[c]nnnc1 + sulfanyl radical, [SH]; 363
C-H: O=[C]c1cnnnc1S + hydrogen atom, [H]; 385
C-H: O=Cc1[c]nnnc1S + hydrogen atom, [H]; 450
S-H: O=Cc1cnnnc1[S] + hydrogen atom, [H]; 362

### O=Cc1cnsc1

C-C: formyl radical, [CH]=O + [c]1cnsc1; 424
C-H: O=[C]c1cnsc1 + hydrogen atom, [H]; 379
C-H: O=Cc1[c]nsc1 + hydrogen atom, [H]; 465
C-H: O=Cc1[c]snc1 + hydrogen atom, [H]; 492